Reaction enthalpies from bond strengths, computed (isolated molecules, 298.15 K, bond dissociation enthalpies in kJ/mol, ±3 kJ/mol)

COC(=O)C(c1ccc(C#N)nn1)C(C)C + [H][H] (hydrogen) → N#Cc1cccnn1 + COC(=O)CC(C)C
Broken: C-C in COC(=O)C(c1ccc(C#N)nn1)C(C)C 403.5, H-H in [H][H] (hydrogen) 435.4
Formed: C-H in N#Cc1cccnn1 460.0, C-H in COC(=O)CC(C)C 395.3
ΔH = 838.9 - 855.3 = -16.4 kJ/mol